## Torsional profiles (computed, isolated molecules, the rest relaxed at each angle, atoms numbered as in the SMILES, hydrogens last, machine-learned potential, ±0.1 kcal/mol)

### CC#COC(F)(F)F

C3-O4-C5-F6 angle (degrees)	energy (kcal/mol)
0	2.4
15	2.1
30	1.3
45	0.4
60	0.0
75	0.3
90	1.2
105	2.0
120	2.4
135	2.1
150	1.3
165	0.4
180	0.0
195	0.4
210	1.3
225	2.1
240	2.4
255	2.0
270	1.2
285	0.3
300	0.0
315	0.4
330	1.3
345	2.1

### CS(=O)(=O)/C=C/C#N

C1-S2-C5-C6 angle (degrees)	energy (kcal/mol)
0	2.9
15	3.0
30	3.4
45	3.6
60	3.1
75	2.1
90	0.9
105	0.2
120	0.0
135	0.5
150	1.6
165	2.9
180	3.6
195	2.9
210	1.6
225	0.5
240	0.0
255	0.2
270	0.9
285	2.1
300	3.1
315	3.6
330	3.4
345	3.0

### NC(=O)[C@@H]1CC=CC(=O)C1

N1-C2-C4-C5 angle (degrees)	energy (kcal/mol)
0	2.3
15	2.5
30	2.7
45	2.7
60	2.5
75	2.2
90	1.8
105	1.4
120	1.2
135	1.1
150	1.1
165	1.0
180	0.7
195	0.4
210	0.1
225	0.0
240	0.1
255	0.2
270	0.5
285	0.9
300	1.4
315	1.9
330	2.3
345	2.3

### C=Cc1cc(C(F)(F)F)[nH]n1

C1-C2-C3-C4 angle (degrees)	energy (kcal/mol)
0	0.0
15	0.2
30	0.8
45	1.9
60	3.1
75	4.2
90	4.7
105	4.4
120	3.3
135	2.2
150	1.4
165	0.9
180	0.8
195	0.9
210	1.4
225	2.2
240	3.3
255	4.4
270	4.7
285	4.2
300	3.1
315	1.9
330	0.8
345	0.2